# Proton affinities (computed, isolated molecules, 298.15 K, ±0.5 kcal/mol)

## CC(=O)c1cccc2ccc(Cl)cc12

ion formed: atom | proton affinity (kcal/mol)
- CC(=[OH+])c1cccc2ccc(Cl)cc12: O | 206.7

## O=NOCC(=O)O

- O=NOCC(O)=[OH+]: O | 190.6
- O=NOCC(=O)[OH2+]: O | 170.2

## C=C(C)CC(N)(O)C1CC1

- C=C(C)CC([NH3+])(O)C1CC1: N | 222.9

## CN(C)c1nnns1

- CN(C)c1n[nH+]ns1: N | 212.0
- CN(C)c1nn[nH+]s1: N | 209.7
- C[NH+](C)c1nnns1: N | 195.3

## CC(=O)c1ccc(Cc2ccccc2)nn1

- CC(=O)c1ccc(Cc2ccccc2)[nH+]n1: N | 225.7
- CC(=O)c1ccc(Cc2ccccc2)n[nH+]1: N | 222.7
- CC(=[OH+])c1ccc(Cc2ccccc2)nn1: O | 205.8